**Reaction enthalpies from bond strengths (computed, gas phase, 298.15 K, bond dissociation enthalpies in kJ/mol, machine-learned potential, ±2 kJ/mol)**

O=C(O)CCC(=O)OO + hydrogen peroxide, OO -> O=C(O)CO + O=C(CO)OO: ΔH -193.3 kJ/mol
  broken: C-C in O=C(O)CCC(=O)OO 347.9, O-O in hydrogen peroxide, OO 209.5
  formed: C-O in O=C(O)CO 379.1, C-O in O=C(CO)OO 371.6

C=C(C)CC(=O)OOC(C)=O + hydrogen chloride, Cl -> C=C(C)Cl + CC(=O)OOC(C)=O: ΔH 21.4 kJ/mol
  broken: C-C in C=C(C)CC(=O)OOC(C)=O 398.9, Cl-H in hydrogen chloride, Cl 431.1
  formed: C-Cl in C=C(C)Cl 393.3, C-H in CC(=O)OOC(C)=O 415.3

C=CCCC(=O)OOC(C)=O + ammonia, N -> CC(=O)ON + C=CCCC(=O)O: ΔH -100.4 kJ/mol
  broken: O-O in C=CCCC(=O)OOC(C)=O 148.9, N-H in ammonia, N 448.6
  formed: O-N in CC(=O)ON 238.4, O-H in C=CCCC(=O)O 459.5